## Isomers (computed, isolated molecules, 298.15 K, from a machine-learned potential, ±0.009 eV)

### C9H14O

isomer,relative enthalpy (eV)
CC(=O)C/C=C(\C)C1CC1,0.001
CC(=O)C/C=C(/C)C1CC1,0.000

### C10H17N

isomer,relative enthalpy (eV)
C1C[C@@H]2CCN[C@]23CC[C@H]3C1,1.805
C1C[C@@H]2CCN[C@@]23CC[C@@H]3C1,0.503
C1C[C@@H]2CCN[C@]23CC[C@@H]3C1,0.302
C1C[C@@H]2CCN[C@@]23CC[C@H]3C1,0.000

### C8H11NO2S

isomer,relative enthalpy (eV)
O[C@@H](CS)[C@@H](O)c1ccncc1,0.029
O[C@H](CS)[C@@H](O)c1ccncc1,0.000